Calculated positions (Å), relaxed molecules. Atoms in no particular order

atom x y z
H1 0.869 1.757 1.205
H2 -2.410 0.738 -3.191
H3 -1.641 1.524 1.073
O4 -0.262 1.502 -1.595
H5 -3.830 -0.180 -2.632
H6 2.417 0.037 3.835
H7 1.321 -1.962 -2.022
H8 0.489 -0.987 2.505
H9 1.781 -1.164 -0.500
C10 -1.014 0.646 0.912
O11 -0.201 -0.999 -1.074
C12 0.357 0.842 1.480
C13 -2.750 -0.106 -2.595
H14 -1.506 -0.222 1.349
O15 -2.404 0.090 -1.217
H16 2.755 1.114 2.461
H17 1.493 -0.189 -1.965
P18 -0.900 0.407 -0.864
C19 0.980 -0.056 2.243
C20 2.362 0.141 2.753
C21 1.194 -1.075 -1.411
F22 3.200 -0.835 2.212
H23 -2.301 -1.027 -2.961

Bonds of each atom but hydrogen, with their lengths:
O4: P18 1.463
C10: H3 1.091, C12 1.497, H14 1.089, P18 1.796
O11: P18 1.584, C21 1.437
C12: H1 1.084, C10 1.497, C19 1.333
C13: H2 1.088, H5 1.083, O15 1.434, H23 1.088
O15: C13 1.434, P18 1.577
P18: O4 1.463, C10 1.796, O11 1.584, O15 1.577
C19: H8 1.085, C12 1.333, C20 1.486
C20: H6 1.088, H16 1.089, C19 1.486, F22 1.396
C21: H7 1.085, H9 1.087, O11 1.437, H17 1.087
F22: C20 1.396

Double bonds: O4=P18, C12=C19

SMILES: COP(=O)(C/C=C/CF)OC

Atoms in the order of the SMILES: C13, O15, P18, O4, C10, C12, C19, C20, F22, O11, C21


atom x y z
H1 1.585 0.548 0.824
O2 0.984 0.601 -1.486
Br3 -1.661 0.633 2.539
H4 -0.408 1.668 0.619
C5 -0.392 0.712 1.120
N6 0.855 0.037 1.314
H7 -0.562 -1.437 0.583
O8 -0.400 -1.115 -1.917
H9 -0.147 -0.881 -2.819
C10 -0.089 -0.502 0.326
C11 0.237 -0.264 -1.102

Bonds of each atom but hydrogen, with their lengths:
O2: C11 1.206
Br3: C5 1.905
C5: Br3 1.905, H4 1.079, N6 1.431, C10 1.482
N6: H1 1.017, C5 1.431, C10 1.469
O8: H9 0.966, C11 1.339
C10: C5 1.482, N6 1.469, H7 1.079, C11 1.484
C11: O2 1.206, O8 1.339, C10 1.484

Double bond: O2=C11

SMILES: O=C(O)[C@H]1N[C@@H]1Br

Atoms in the order of the SMILES: O2, C11, O8, C10, N6, C5, Br3


atom x y z
H1 0.037 -0.427 1.039
H2 -1.305 2.136 0.009
C3 -0.481 0.525 1.052
C4 0.202 -1.211 3.602
H5 0.995 -1.725 -3.239
S6 -0.977 1.079 2.631
C7 0.050 0.004 -4.093
H8 0.523 -1.091 -0.923
H9 -0.720 -1.653 3.963
H10 -1.429 2.466 -2.298
C11 1.166 -1.985 3.104
H12 1.063 -3.060 3.067
C13 0.194 -0.444 -1.726
H14 0.260 -0.282 -5.113
C15 -0.787 1.187 -0.073
C16 0.463 -0.806 -3.037
C17 -0.898 1.547 -2.505
H18 -0.960 1.821 -4.629
H19 2.087 -1.558 2.729
H20 0.076 0.641 4.666
C21 -0.633 1.183 -3.820
C22 0.287 0.276 3.662
H23 1.275 0.630 3.367
C24 -0.490 0.743 -1.437

Bonds of each atom but hydrogen, with their lengths:
C3: H1 1.084, S6 1.745, C15 1.341
C4: H9 1.084, C11 1.333, C22 1.491
S6: C3 1.745, C22 1.818
C7: H14 1.080, C16 1.393, C21 1.390
C11: C4 1.333, H12 1.081, H19 1.082
C13: H8 1.082, C16 1.386, C24 1.400
C15: H2 1.084, C3 1.341, C24 1.465
C16: H5 1.081, C7 1.393, C13 1.386
C17: H10 1.081, C21 1.390, C24 1.398
C21: C7 1.390, C17 1.390, H18 1.081
C22: C4 1.491, S6 1.818, H20 1.089, H23 1.090
C24: C13 1.400, C15 1.465, C17 1.398

Double bonds: C3=C15, C4=C11
Aromatic bonds: C7:C16, C7:C21, C13:C16, C13:C24, C17:C21, C17:C24

SMILES: C=CCS/C=C/c1ccccc1

Atoms in the order of the SMILES: C11, C4, C22, S6, C3, C15, C24, C13, C16, C7, C21, C17


atom x y z
H1 3.914 -1.589 -0.022
H2 -4.217 1.396 -1.288
H3 2.930 -0.422 -1.023
C4 0.816 -0.247 0.692
C5 -0.367 -0.244 0.063
H6 2.065 -1.747 1.615
C7 2.938 -1.262 -0.346
H8 -3.297 3.433 0.283
C9 -2.822 2.492 0.070
H10 1.156 -2.140 -1.324
C11 -1.375 0.784 0.018
H12 2.089 -3.321 -0.301
C13 1.806 -1.342 0.645
O14 -2.454 0.458 -0.764
H15 -0.885 2.543 1.206
H16 -0.613 -1.138 -0.495
Cl17 1.333 1.101 1.655
C18 1.855 -2.290 -0.516
C19 -1.561 2.028 0.552
C20 -3.313 1.504 -0.719

Bonds of each atom but hydrogen, with their lengths:
C4: C5 1.340, C13 1.477, Cl17 1.735
C5: C4 1.340, C11 1.440, H16 1.082
C7: H1 1.079, H3 1.079, C13 1.507, C18 1.503
C9: H8 1.075, C19 1.427, C20 1.356
C11: C5 1.440, O14 1.372, C19 1.366
C13: C4 1.477, H6 1.083, C7 1.507, C18 1.500
O14: C11 1.372, C20 1.354
Cl17: C4 1.735
C18: C7 1.503, H10 1.079, H12 1.079, C13 1.500
C19: C9 1.427, C11 1.366, H15 1.072
C20: H2 1.074, C9 1.356, O14 1.354

Double bond: C4=C5
Aromatic bonds: C9:C19, C9:C20, C11:O14, C11:C19, O14:C20

SMILES: Cl/C(=C\c1ccco1)C1CC1

Atoms in the order of the SMILES: Cl17, C4, C5, C11, C19, C9, C20, O14, C13, C7, C18


atom x y z
C1 4.180 1.150 0.711
H2 -0.231 -2.052 1.149
H3 3.887 2.089 1.171
H4 5.072 1.311 0.099
C5 -3.324 -0.022 1.444
H6 4.415 0.423 1.493
C7 3.380 -0.513 -0.714
H8 -3.043 -0.609 2.305
C9 -2.499 0.024 0.322
O10 -1.137 -1.651 1.253
C11 -4.125 1.470 -0.673
H12 -2.341 0.845 -1.672
C13 -2.921 0.789 -0.763
H14 2.341 -1.854 -2.011
N15 -4.919 1.444 0.402
H16 4.219 -0.394 -1.410
H17 -4.475 2.065 -1.507
C18 -4.508 0.704 1.433
C19 -1.226 -0.723 0.313
C20 -0.207 -0.477 -0.560
H21 3.647 -1.275 0.025
H22 -5.161 0.688 2.296
H23 -0.293 0.317 -1.283
H24 1.840 -0.161 -2.164
C25 1.016 -1.234 -0.485
O26 3.097 0.712 -0.077
C27 2.132 -0.938 -1.459
O28 1.185 -2.125 0.362

Bonds of each atom but hydrogen, with their lengths:
C1: H3 1.086, H4 1.094, H6 1.093, O26 1.409
C5: H8 1.079, C9 1.393, C18 1.389
C7: H16 1.097, H21 1.095, O26 1.409, C27 1.514
C9: C5 1.393, C13 1.393, C19 1.476
O10: H2 0.996, C19 1.324
C11: C13 1.386, N15 1.337, H17 1.083
C13: C9 1.393, C11 1.386, H12 1.080
N15: C11 1.337, C18 1.334
C18: C5 1.389, N15 1.334, H22 1.082
C19: C9 1.476, O10 1.324, C20 1.364
C20: C19 1.364, H23 1.077, C25 1.440
C25: C20 1.440, C27 1.511, O28 1.241
O26: C1 1.409, C7 1.409
C27: C7 1.514, H14 1.090, H24 1.089, C25 1.511
O28: C25 1.241

Double bonds: C19=C20, C25=O28
Aromatic bonds: C5:C9, C5:C18, C9:C13, C11:C13, C11:N15, N15:C18

SMILES: COCCC(=O)/C=C(\O)c1ccncc1

Atoms in the order of the SMILES: C1, O26, C7, C27, C25, O28, C20, C19, O10, C9, C5, C18, N15, C11, C13


atom x y z
F1 0.079 -0.598 1.589
C2 -0.175 -0.325 0.254
H3 -0.689 0.635 0.222
H4 0.870 1.740 1.458
C5 -0.977 -1.438 -0.316
F6 -2.867 -0.126 -0.684
H7 -0.509 -2.408 -0.385
H8 2.583 0.892 -0.969
C9 1.627 1.791 0.694
O10 1.025 -0.262 -0.435
C11 1.789 0.857 -0.239
C12 -2.224 -1.300 -0.736
H13 -2.834 -2.087 -1.150
H14 2.304 2.629 0.696

Bonds of each atom but hydrogen, with their lengths:
F1: C2 1.386
C2: F1 1.386, H3 1.089, C5 1.486, O10 1.385
C5: C2 1.486, H7 1.079, C12 1.323
F6: C12 1.340
C9: H4 1.077, C11 1.330, H14 1.077
O10: C2 1.385, C11 1.369
C11: H8 1.079, C9 1.330, O10 1.369
C12: C5 1.323, F6 1.340, H13 1.078

Double bonds: C5=C12, C9=C11

SMILES: C=CO[C@H](F)/C=C\F

Atoms in the order of the SMILES: C9, C11, O10, C2, F1, C5, C12, F6